Proton affinities (computed, gas phase, 298.15 K, ±2 kJ/mol)

C=CCC(=O)N(C)CC

ion formed           atom  proton affinity (kJ/mol)
C=CCC(=[OH+])N(C)CC  O     936

C=CCC(=O)N(C)CS

ion formed           atom  proton affinity (kJ/mol)
C=CCC(=[OH+])N(C)CS  O     907